Computed positions (Å), a relaxed molecule. Atoms in the order of the SMILES, hydrogens last

C#C[C@](O)(CB(O)O)OC

Positions:
C1 0.899 -2.184 1.138
C2 0.352 -1.445 0.361
C3 -0.269 -0.472 -0.559
O4 -0.906 -1.224 -1.560
C5 0.771 0.484 -1.126
B6 1.497 1.414 -0.066
O7 0.879 1.884 1.048
O8 2.782 1.782 -0.323
O9 -1.211 0.336 0.132
C10 -2.269 -0.389 0.755
H11 1.380 -2.848 1.814
H12 -1.129 -0.614 -2.269
H13 0.250 1.132 -1.841
H14 1.501 -0.097 -1.687
H15 -0.023 1.543 1.085
H16 3.117 2.375 0.353
H17 -1.878 -1.061 1.519
H18 -2.914 0.354 1.211
H19 -2.825 -0.963 0.017

Triple bond: C1#C2

Angles: C1–C2–C3 177°, C2–C3–O4 106°, C2–C3–C5 111°, C2–C3–O9 111°, O4–C3–C5 112°, O4–C3–O9 111°, C5–C3–O9 106°, C3–C5–B6 116°, C5–B6–O7 123°, C5–B6–O8 118°, O7–B6–O8 119°, C3–O9–C10 115°